Reaction enthalpies from bond strengths, computed (gas phase, 298.15 K, bond dissociation enthalpies in kcal/mol, ±0.6 kcal/mol):

O=[N+]([O-])c1ccc(Cc2ccccc2)cc1 + hydrogen fluoride (F) -> O=[N+]([O-])c1ccc(Cc2ccccc2F)cc1 + hydrogen ([H][H]); broken C-H in O=[N+]([O-])c1ccc(Cc2ccccc2)cc1 112.7, F-H in hydrogen fluoride (F) 136.3; formed C-F in O=[N+]([O-])c1ccc(Cc2ccccc2F)cc1 126.7, H-H in hydrogen ([H][H]) 104.1; ΔH 249.0 - 230.8 = 18.2 kcal/mol